Calculated bonds broken and formed (isolated molecules, 298.15 K, bond dissociation enthalpies in kJ/mol, from a machine-learned potential, ±2 kJ/mol):

C=CC(=O)CC#N + Cl -> C=CCl + N#CCC=O
Broken: C-C in C=CC(=O)CC#N 406.7, Cl-H in Cl 431.1
Formed: C-Cl in C=CCl 396.0, C-H in N#CCC=O 379.7
ΔH = 837.8 - 775.7 = 62.1 kJ/mol

CCc1ncno1 + BrBr -> Brc1ncno1 + CCBr
Broken: C-C in CCc1ncno1 474.9, Br-Br in BrBr 192.5
Formed: C-Br in Brc1ncno1 350.9, C-Br in CCBr 296.5
ΔH = 667.4 - 647.4 = 20.0 kJ/mol